## Calculated enthalpies of isomers (isolated molecules, 298.15 K, from a machine-learned potential, ±1 kJ/mol)

### C8H12F2

isomer: enthalpy above the lowest of these (kJ/mol)
C=C(C)[C@H]1CC[C@@H]1C(F)F: 0.0
C=C(C)[C@H]1CC[C@H]1C(F)F: 3.6

### C13H18FNO2

OCC[C@H]1C[C@H](F)C[C@@H]1OCc1cccnc1: 0.0
OCC[C@H]1C[C@H](F)C[C@H]1OCc1cccnc1: 2.9
OCC[C@H]1C[C@@H](F)C[C@H]1OCc1cccnc1: 10.9
OCC[C@H]1C[C@@H](F)C[C@@H]1OCc1cccnc1: 12.5

### C8H11NO

CC#C[C@H]1CC[C@@H]1C(N)=O: 0.0
CC#C[C@H]1CC[C@H]1C(N)=O: 6.2

### C13H17NO2

COC(=O)C/C=C/c1cccc(N(C)C)c1: 0.0
COC(=O)C/C=C\c1cccc(N(C)C)c1: 0.2